Acidities of Nc1ccc(C2CCN2)cc1, calculated (gas phase, 298.15 K, ±0.02 eV)

ion formed: atom | deprotonation enthalpy (eV)
[NH-]c1ccc(C2CCN2)cc1: N | 15.877
Nc1ccc(C2CC[N-]2)cc1: N | 16.844